Computed conformers (gas phase, atoms numbered as in the SMILES, hydrogens last, from a machine-learned potential, ±0.4 kJ/mol)

**FC(F)(F)c1ccc(/C=N/CS)cc1**

conformer  shape                                                                           energy above the lowest (kJ/mol)
1          F1-C2-C5-C6 41°; C7-C8-C9-N10 2°; C9-N10-C11-S12 112°; N10-C11-S12-H20 64°      0.0
2          F1-C2-C5-C6 22°; C7-C8-C9-N10 177°; C9-N10-C11-S12 -116°; N10-C11-S12-H20 68°   0.7
3          F1-C2-C5-C6 81°; C7-C8-C9-N10 -179°; C9-N10-C11-S12 110°; N10-C11-S12-H20 171°  7.3

**FC(F)(F)c1ccc(/C=N\CS)cc1**

conformer  shape                                                                           energy above the lowest (kJ/mol)
1          F1-C2-C5-C6 -155°; C7-C8-C9-N10 -47°; C9-N10-C11-S12 104°; N10-C11-S12-H20 54°  0.0
2          F1-C2-C5-C6 83°; C7-C8-C9-N10 135°; C9-N10-C11-S12 103°; N10-C11-S12-H20 54°    0.0
3          F1-C2-C5-C6 37°; C7-C8-C9-N10 -76°; C9-N10-C11-S12 -100°; N10-C11-S12-H20 -56°  6.7
4          F1-C2-C5-C6 -156°; C7-C8-C9-N10 74°; C9-N10-C11-S12 94°; N10-C11-S12-H20 -76°   9.0

**CC(=O)N[C@@H]1C(=O)N[C@@H]1OC(C)=O**

conformer  shape                                                                         energy above the lowest (kJ/mol)
1          C1-C2-N4-C5 -176°; C2-N4-C5-C6 -177°; N8-C9-O10-C11 71°; C9-O10-C11-C12 178°  0.0
2          C1-C2-N4-C5 -176°; C2-N4-C5-C6 178°; N8-C9-O10-C11 71°; C9-O10-C11-C12 176°   0.1
3          C1-C2-N4-C5 177°; C2-N4-C5-C6 -139°; N8-C9-O10-C11 176°; C9-O10-C11-C12 180°  7.6
4          C1-C2-N4-C5 17°; C2-N4-C5-C6 -165°; N8-C9-O10-C11 -178°; C9-O10-C11-C12 172°  9.0
5          C1-C2-N4-C5 -10°; C2-N4-C5-C6 -82°; N8-C9-O10-C11 70°; C9-O10-C11-C12 179°    11.5

**N#CC(=O)CC(=O)[SiH3]**

conformer  shape                                energy above the lowest (kJ/mol)
1          C2-C3-C5-C6 -173°; C3-C5-C6-O7 131°  0.0
2          C2-C3-C5-C6 73°; C3-C5-C6-O7 3°      3.4

**CSc1c(S(N)(=O)=O)cc2nnoc2c1S(N)(=O)=O**

conformer  shape                                                                                              energy above the lowest (kJ/mol)
1          C1-S2-C3-C4 90°; C3-C4-S5-N6 60°; C4-S5-N6-H23 -63°; C14-C15-S16-N17 120°; C15-S16-N17-H26 -129°   0.0
2          C1-S2-C3-C4 92°; C3-C4-S5-N6 62°; C4-S5-N6-H23 -97°; C14-C15-S16-N17 120°; C15-S16-N17-H26 98°     2.6
3          C1-S2-C3-C4 -83°; C3-C4-S5-N6 -57°; C4-S5-N6-H23 63°; C14-C15-S16-N17 125°; C15-S16-N17-H26 107°   6.6
4          C1-S2-C3-C4 91°; C3-C4-S5-N6 62°; C4-S5-N6-H23 -95°; C14-C15-S16-N17 -9°; C15-S16-N17-H26 106°     9.9
5          C1-S2-C3-C4 96°; C3-C4-S5-N6 -63°; C4-S5-N6-H23 105°; C14-C15-S16-N17 123°; C15-S16-N17-H26 -127°  10.5

**N#CCC(=O)Cc1ccccc1**

conformer  shape                                                  energy above the lowest (kJ/mol)
1          C2-C3-C4-O5 -142°; C3-C4-C6-C7 60°; C4-C6-C7-C8 -109°  0.0
2          C2-C3-C4-O5 -2°; C3-C4-C6-C7 -63°; C4-C6-C7-C8 111°    7.9